Computed conformers (isolated molecules, atoms numbered as in the SMILES, hydrogens last, ±0.004 eV)

C#CCNc1cccc(Br)c1:

conformer	shape	relative energy (eV)
1	C2-C3-N4-C5 61°; C3-N4-C5-C6 -162°	0.000
2	C2-C3-N4-C5 61°; C3-N4-C5-C6 20°	0.004
3	C2-C3-N4-C5 -171°; C3-N4-C5-C6 164°	0.014
4	C2-C3-N4-C5 -170°; C3-N4-C5-C6 -18°	0.020
5	C2-C3-N4-C5 81°; C3-N4-C5-C6 163°	0.043

C#CCNc1cccc(C(=O)O)c1:

conformer	shape	relative energy (eV)
1	C2-C3-N4-C5 62°; C3-N4-C5-C6 -163°; C8-C9-C10-O11 -179°; C9-C10-O12-H21 180°	0.000
2	C2-C3-N4-C5 61°; C3-N4-C5-C6 20°; C8-C9-C10-O11 -179°; C9-C10-O12-H21 180°	0.002
3	C2-C3-N4-C5 61°; C3-N4-C5-C6 -162°; C8-C9-C10-O11 -1°; C9-C10-O12-H21 180°	0.008
4	C2-C3-N4-C5 171°; C3-N4-C5-C6 -164°; C8-C9-C10-O11 179°; C9-C10-O12-H21 -180°	0.009
5	C2-C3-N4-C5 61°; C3-N4-C5-C6 19°; C8-C9-C10-O11 0°; C9-C10-O12-H21 180°	0.010

C#CCNc1cccc(C(=O)OC)c1:

conformer	shape	relative energy (eV)
1	C2-C3-N4-C5 62°; C3-N4-C5-C6 -162°; C8-C9-C10-O11 -180°; C9-C10-O12-C13 -180°	0.000
2	C2-C3-N4-C5 61°; C3-N4-C5-C6 21°; C8-C9-C10-O11 -176°; C9-C10-O12-C13 -179°	0.002
3	C2-C3-N4-C5 61°; C3-N4-C5-C6 -163°; C8-C9-C10-O11 1°; C9-C10-O12-C13 180°	0.007
4	C2-C3-N4-C5 -171°; C3-N4-C5-C6 165°; C8-C9-C10-O11 -178°; C9-C10-O12-C13 180°	0.008
5	C2-C3-N4-C5 -170°; C3-N4-C5-C6 -19°; C8-C9-C10-O11 178°; C9-C10-O12-C13 180°	0.021